A distorted molecule, computed positions (Å) and forces (kcal/mol/Å, ±0.2). Atoms in the order of the SMILES, hydrogens last

COC(=O)CC[C@@H](Br)c1ccc(C)cc1:

Energy above the relaxed shape: 10.2 kcal/mol

Positions:
C1 1.998 2.007 4.745
O2 2.463 1.060 3.796
C3 1.580 0.704 2.899
O4 0.447 1.051 2.920
C5 2.152 -0.275 1.917
C6 1.185 -0.734 0.831
C7 0.758 0.390 -0.116
Br8 2.367 1.100 -1.054
C9 -0.286 -0.044 -1.100
C10 -1.517 0.636 -1.165
C11 -2.474 0.240 -2.076
C12 -2.247 -0.805 -2.972
C13 -3.289 -1.295 -3.894
C14 -1.008 -1.445 -2.914
C15 -0.024 -1.108 -2.038
H16 1.217 1.572 5.292
H17 1.668 2.917 4.247
H18 2.877 2.224 5.370
H19 3.020 0.143 1.481
H20 2.502 -1.181 2.504
H21 1.636 -1.522 0.238
H22 0.263 -1.119 1.263
H23 0.388 1.258 0.439
H24 -1.648 1.457 -0.447
H25 -3.434 0.724 -2.116
H26 -2.864 -1.701 -4.799
H27 -3.923 -0.413 -4.247
H28 -3.949 -1.968 -3.477
H29 -0.777 -2.278 -3.606
H30 0.935 -1.568 -2.009

Forces:
C1 35.3 18.6 -4.8
O2 29.9 7.1 7.8
C3 13.3 -33.2 -15.7
O4 -46.6 19.3 -2.5
C5 -7.7 -42.0 15.8
C6 -1.4 17.6 -0.3
C7 -5.5 2.1 4.2
Br8 -5.4 -2.2 0.7
C9 4.4 -11.0 -28.5
C10 31.2 -3.6 19.0
C11 -11.3 -6.9 -12.6
C12 15.0 1.2 22.3
C13 -4.3 70.3 -45.4
C14 1.5 -31.6 -31.3
C15 -11.3 51.0 49.3
H16 -25.5 -8.2 20.8
H17 -1.8 -1.9 1.1
H18 -12.1 -2.0 -3.8
H19 23.3 10.4 -10.2
H20 -8.4 24.1 -12.4
H21 2.7 -4.2 0.2
H22 -0.6 -1.6 3.2
H23 4.2 -6.4 -1.6
H24 -6.4 -7.6 -11.0
H25 -3.8 5.7 1.8
H26 3.9 -7.4 -3.2
H27 15.8 -24.2 10.7
H28 -29.1 -36.9 23.7
H29 -9.3 13.2 6.9
H30 10.3 -9.6 -4.2